Computed deprotonation enthalpies of C=C(C)CC(=O)NCN (isolated molecules, 298.15 K, machine-learned potential, ±0.02 eV)

ion formed	atom	deprotonation enthalpy (eV)
C=C(C)CC(=O)[N-]CN	N	15.425
C=C(C)[CH-]C(=O)NCN	C	15.639
C=C(C)CC(=O)NC[NH-]	N	16.601